Enthalpies of isomers, calculated (isolated molecules, 298.15 K)

C8H13FO2 (±0.9 kJ/mol):

isomer: enthalpy above the lowest of these (kJ/mol)
COC(=O)[C@@]1(C)CC[C@H](F)C1: 0.0
COC(=O)[C@@]1(C)CC[C@@H](F)C1: 1.5

C11H19NO2 (±1 kJ/mol):

C1C[C@@H]2CO[C@@H]3OCNC[C@@H]3C[C@@H]2C1: 0.0
C1C[C@@H]2CO[C@H]3OCNC[C@@H]3C[C@@H]2C1: 2.3
C1C[C@@H]2CO[C@@H]3OCNC[C@H]3C[C@H]2C1: 3.6
C1C[C@@H]2CO[C@@H]3OCNC[C@@H]3C[C@H]2C1: 4.0

C5H8FNO3 (±1.9 kJ/mol):

O=C(O)CNC(=O)CCF: 0.0
CC(=O)OC[C@@H](F)C(N)=O: 6.3
CC(=O)CN(CF)C(=O)O: 22.6
COC(=O)CC(=N)OCF: 103.7
COC(=O)C/C(CF)=N/O: 232.8
O=C(CF)O/N=C/CCO: 270.7

C15H27N (±1.1 kJ/mol):

C1CC[C@@H]2CCCC[C@H]3CCNC[C@]23CC1: 0.0
C1CC[C@@H]2CCCC[C@@H]3CCNC[C@@]23CC1: 1.7
C1CC[C@@H]2CCCC[C@H]3CCNC[C@@]23CC1: 7.6
C1CC[C@@H]2CCCC[C@@H]3CCNC[C@]23CC1: 11.7

C11H15BrF4OS2 (±1.2 kJ/mol):

CS[C@@]1(OC(F)(F)F)CCC[C@H]2[C@@](F)(Br)CS[C@]21C: 0.0
CS[C@@]1(OC(F)(F)F)CCC[C@@H]2[C@@](F)(Br)CS[C@@]21C: 4.2
CS[C@@]1(OC(F)(F)F)CCC[C@@H]2[C@]1(C)SC[C@@]2(F)Br: 4.4
CS[C@@]1(OC(F)(F)F)CCC[C@@H]2[C@](F)(Br)CS[C@]21C: 8.2

C11H13N7O3S (±1.3 kJ/mol):

C=Cc1n[nH]nc1O[C@@](C#N)(SC)[C@H](O)Cc1[nH]nnc1O: 0.0
C=Cc1n[nH]nc1O[C@@](C#N)(SC)[C@@H](O)Cc1[nH]nnc1O: 6.7